Isomers of C11H15BClFN4O4, computed (gas phase, 298.15 K, machine-learned potential, ±1.3 kJ/mol)

isomer	relative enthalpy (kJ/mol)
NC(=O)N1CCC[C@H](Cl)[C@](F)(C(=O)c2ccn(B(O)O)n2)C1	0.0
NC(=O)N1CCC[C@H](Cl)[C@@](F)(C(=O)c2ccn(B(O)O)n2)C1	5.1